## Isomers of C6H8F2O2, calculated (isolated molecules, 298.15 K, ±0.8 kJ/mol)

| isomer | ΔH relative to the lowest isomer listed (kJ/mol) |
| --- | --- |
| O[C@@H](/C=C/[C@@H]1CO1)C(F)F | 0.0 |
| O[C@@H](/C=C/[C@H]1CO1)C(F)F | 3.7 |
| O[C@@H](/C=C\[C@@H]1CO1)C(F)F | 6.0 |
| O[C@@H](/C=C\[C@H]1CO1)C(F)F | 10.2 |